# Computed reaction enthalpies from bond strengths (isolated molecules, 298.15 K, bond dissociation enthalpies in kcal/mol, from a machine-learned potential, ±0.5 kcal/mol)

CC(C)CC(O)CC#N + O (water) -> N#CCC(O)CO + CCC (propane); broken C-C in CC(C)CC(O)CC#N 89.0, O-H in O (water) 118.6; formed C-O in N#CCC(O)CO 96.7, C-H in CCC (propane) 98.4; ΔH 207.6 - 195.1 = 12.5 kcal/mol